## Electron affinities of radicals, calculated (gas phase, 298.15 K, from a machine-learned potential, ±1.9 kJ/mol)

radical: anion | electron affinity (kJ/mol)
- CC(=O)[C]1CC(F)CO1: CC(=O)[C-]1CC(F)CO1 | 126
- NC(=O)[C]1CCN(c2ccccc2)CC1: NC(=O)[C-]1CCN(c2ccccc2)CC1 | 153
- [NH]CNC(=O)CC=O: [NH-]CNC(=O)CC=O | 160
- CC(C)C=CCC[O]: CC(C)C=CCC[O-] | 192
- [CH2]C(=O)C1CC(F)CO1: [CH2-]C(=O)C1CC(F)CO1 | 213
- CC(=O)[CH][SiH3]: CC(=O)[CH-][SiH3] | 226
- O=C(O)C(=O)[CH]S: O=C(O)C(=O)[CH-]S | 263
- NCNC(=O)[CH]C=O: NCNC(=O)[CH-]C=O | 288
- O=C(O)C(=O)C[S]: O=C(O)C(=O)C[S-] | 290
- C=CCC(C=C)OC=CB([O])O: C=CCC(C=C)OC=CB([O-])O | 294
- [NH]C(=O)C1CCN(c2ccccc2)CC1: [NH-]C(=O)C1CCN(c2ccccc2)CC1 | 298
- NC[N]C(=O)CC=O: NC[N-]C(=O)CC=O | 316